**Reaction enthalpies from bond strengths, calculated (gas phase, 298.15 K, bond dissociation enthalpies in kJ/mol, from a machine-learned potential, ±2 kJ/mol)**

CCN=C(CC#N)OC + ClCl -> COC(CC#N)=NCCl + CCl: ΔH -83 kJ/mol
  broken: C-C in CCN=C(CC#N)OC 333, Cl-Cl in ClCl 242
  formed: C-Cl in COC(CC#N)=NCCl 308, C-Cl in CCl 350